**Reaction thermochemistry, computed (gas phase, 298.15 K, from a machine-learned potential, ±0.8 kcal/mol)**

reaction,heat of reaction (kcal/mol),Gibbs energy of reaction (kcal/mol)
C#CC=CC(C=O)P(C)C + [H][H] → C#CC=CC(CO)P(C)C,-16.1,-7.3
C#CC=CC(C=O)P(C)C + [H][H] → C=CC=CC(C=O)P(C)C,-41.3,-32.7
C#CC=CC(C=O)P(C)C + O → C#CC(O)CC(C=O)P(C)C,-3.8,7.4
C#CC=CC(C=O)P(C)C + BrBr → C#CC(Br)C(Br)C(C=O)P(C)C,-19.0,-7.1
CC(C1CCCCNC1)n1cccn1 + ClCl → CC(C1CCCCNC1)n1cc(Cl)cn1 + Cl,-27.1,-26.2
CC(C1CCCCNC1)n1cccn1 + ClCl → CC(C1CCCCNC1Cl)n1cccn1 + Cl,-33.2,-32.2
CC(C1CCCCNC1)n1cccn1 + ClCl → CC(C1CCCCNC1)n1ccc(Cl)n1 + Cl,-27.4,-26.0
CC(C1CCCCNC1)n1cccn1 + O[N+](=O)[O-] → CC(C1CCCCNC1)n1ccc([N+](=O)[O-])n1 + O,-27.1,-25.2